Reaction enthalpies from bond strengths (computed, gas phase, 298.15 K, bond dissociation enthalpies in kJ/mol, from a machine-learned potential, ±3 kJ/mol)

CS(=O)(=O)c1ccc2nc(Br)[nH]c2c1 + Cl -> CS(=O)(=O)c1cc2[nH]c(Br)nc2cc1Cl + [H][H]; broken C-H in CS(=O)(=O)c1ccc2nc(Br)[nH]c2c1 479.9, Cl-H in Cl 431.1; formed C-Cl in CS(=O)(=O)c1cc2[nH]c(Br)nc2cc1Cl 394.6, H-H in [H][H] 435.4; ΔH 911.0 - 830.0 = 81.0 kJ/mol